## Computed proton affinities (gas phase, 298.15 K, ±0.5 kcal/mol)

### O=C(C=CO)CBr

ion formed	atom	proton affinity (kcal/mol)
OC=CC(=[OH+])CBr	O	198.8

### NCc1cc(N)oc1O

ion formed	atom	proton affinity (kcal/mol)
Nc1cc(C[NH3+])c(O)o1	N	221.8
NCc1cc([NH3+])oc1O	N	210.5

### CC(=O)CC=CC(N)=O

ion formed	atom	proton affinity (kcal/mol)
CC(=O)CC=CC(N)=[OH+]	O	216.1

### N#CCC=CC[SiH3]

ion formed	atom	proton affinity (kcal/mol)
[NH+]#CCC=CC[SiH3]	N	191.6

### O=Cc1cc(S)n[nH]1

ion formed	atom	proton affinity (kcal/mol)
O=Cc1cc(S)[nH+][nH]1	N	206.3
[OH+]=Cc1cc(S)n[nH]1	O	193.2
O=Cc1cc([SH2+])n[nH]1	S	182.2

### C=CC(C1CC1)S(C)=O

ion formed	atom	proton affinity (kcal/mol)
C=CC(C1CC1)S(C)=[OH+]	O	218.0

### CCNC1(C#N)CC1S

ion formed	atom	proton affinity (kcal/mol)
CC[NH2+]C1(C#N)CC1S	N	213.3
CCNC1(C#[NH+])CC1S	N	196.3

### C#CCC1C=CCOO1

ion formed	atom	proton affinity (kcal/mol)
C#CCC1C=CC[OH+]O1	O	191.2
C#CCC1C=CCO[OH+]1	O	189.7

### C=CCOC=CB(O)O

ion formed	atom	proton affinity (kcal/mol)
C=CC[OH+]C=CB(O)O	O	199.7
C=CCOC=CB(O)[OH2+]	O	193.6

### C#CCC=NCC(C)C

ion formed	atom	proton affinity (kcal/mol)
C#CCC=[NH+]CC(C)C	N	228.3

### C#CC1CCO1

ion formed	atom	proton affinity (kcal/mol)
C#CC1CC[OH+]1	O	195.8